Computed acidities (gas phase, 298.15 K, ±0.5 kcal/mol)

CNC(=O)C[Si](C)(C)C

ion formed: atom | deprotonation enthalpy (kcal/mol)
C[N-]C(=O)C[Si](C)(C)C: N | 358.9
CNC(=O)[CH-][Si](C)(C)C: C | 365.1

CCCSCOC(C)=O

[CH2-]C(=O)OCSCCC: C | 363.3

N#Cc1ccc(C[N+](=O)[O-])cc1

N#Cc1ccc([CH-][N+](=O)[O-])cc1: C | 328.5

CCOc1cc(O)c(Br)c(P(C)C)c1

CCOc1cc([O-])c(Br)c(P(C)C)c1: O | 340.8

NCNc1cccc(C2CC2)c1

NC[N-]c1cccc(C2CC2)c1: N | 362.1
[NH-]CNc1cccc(C2CC2)c1: N | 383.8

COc1ccc(C(O)CC=O)cc1

COc1ccc(C(O)[CH-]C=O)cc1: C | 351.4
COc1ccc(C([O-])CC=O)cc1: O | 361.3